Relaxed molecules: computed positions (Å); atoms in no particular order

atom x y z
C1 -2.146 -2.034 -2.645
C2 1.650 -0.167 1.409
H3 -1.093 1.276 0.396
N4 1.387 1.259 1.597
O5 -1.028 -0.835 -0.986
C6 -0.852 -1.401 -2.221
N7 0.158 -0.194 -0.486
C8 0.973 1.912 0.356
H9 2.510 -0.225 0.744
O10 -0.034 2.608 2.672
N11 0.571 1.549 2.694
H12 0.749 2.952 0.557
C13 0.454 -0.862 0.777
H14 0.699 -1.901 0.563
H15 -0.462 1.643 -1.224
H16 1.831 1.852 -0.311
O17 0.167 -1.384 -2.843
H18 1.904 -0.613 2.363
C19 -0.218 1.198 -0.262
H20 -0.407 -0.834 1.458
H21 -2.927 -1.277 -2.697
H22 -2.453 -2.776 -1.911
O23 0.573 0.750 3.615
H24 -2.011 -2.497 -3.614

Bonds of each atom but hydrogen, with their lengths:
C1: C6 1.502, H21 1.089, H22 1.088, H24 1.082
C2: N4 1.462, H9 1.089, C13 1.521, H18 1.083
N4: C2 1.462, C8 1.462, N11 1.398
O5: C6 1.370, N7 1.438
C6: C1 1.502, O5 1.370, O17 1.194
N7: O5 1.438, C13 1.459, C19 1.459
C8: N4 1.462, H12 1.083, H16 1.088, C19 1.520
O10: N11 1.220
N11: N4 1.398, O10 1.220, O23 1.219
C13: C2 1.521, N7 1.459, H14 1.089, H20 1.098
O17: C6 1.194
C19: H3 1.098, N7 1.459, C8 1.520, H15 1.088
O23: N11 1.219

Double bonds: C6=O17, N11=O23

SMILES: CC(=O)ON1CCN([N+](=O)[O-])CC1

Atoms in the order of the SMILES: C1, C6, O17, O5, N7, C13, C2, N4, N11, O23, O10, C8, C19

---

atom x y z
O1 2.003 0.426 -2.494
C2 -0.460 -0.350 0.108
C3 -1.839 1.218 1.623
H4 -0.949 2.484 0.452
C5 0.372 0.623 -0.709
C6 0.353 -1.652 0.025
H7 -1.264 -0.795 2.023
H8 1.967 -2.243 -1.358
H9 -2.692 1.008 0.966
H10 -1.383 -0.473 -0.471
H11 1.718 1.347 -2.518
H12 -0.281 -2.535 0.070
O13 0.111 1.775 -0.984
H14 0.067 0.353 2.083
C15 -0.832 0.080 1.526
C16 1.138 -1.545 -1.288
O17 -1.293 2.491 1.354
H18 -2.219 1.269 2.641
C19 1.585 -0.092 -1.266
H20 2.373 0.014 -0.503
H21 0.482 -1.698 -2.148
H22 1.045 -1.702 0.868

Bonds of each atom but hydrogen, with their lengths:
O1: H11 0.964, C19 1.397
C2: C5 1.519, C6 1.537, H10 1.096, C15 1.528
C3: H9 1.097, C15 1.523, O17 1.411, H18 1.088
C5: C2 1.519, O13 1.213, C19 1.514
C6: C2 1.537, H12 1.088, C16 1.534, H22 1.092
O13: C5 1.213
C15: C2 1.528, C3 1.523, H7 1.095, H14 1.092
C16: C6 1.534, H8 1.086, C19 1.520, H21 1.092
O17: C3 1.411, H4 0.965
C19: O1 1.397, C5 1.514, C16 1.520, H20 1.102

Double bond: C5=O13

SMILES: O=C1[C@H](CCO)CC[C@H]1O

Atoms in the order of the SMILES: O13, C5, C2, C15, C3, O17, C6, C16, C19, O1

---

atom x y z
H1 -1.294 -1.369 -1.987
H2 -1.049 2.417 -0.446
Si3 -0.039 -1.763 -1.333
H4 1.305 1.062 1.535
H5 0.778 -2.599 -2.235
C6 -0.387 -0.153 1.963
H7 1.812 -0.520 -0.211
N8 0.231 0.830 -0.230
H9 0.068 -1.111 1.725
Cl10 -2.113 -0.283 1.554
H11 -0.342 -2.547 -0.116
C12 -0.514 1.645 -1.017
C13 0.266 0.986 1.200
O14 -0.583 1.544 -2.226
H15 1.423 0.162 -1.787
H16 -0.236 1.921 1.450
H17 -0.316 0.021 3.032
C18 0.989 -0.240 -0.871

Bonds of each atom but hydrogen, with their lengths:
Si3: H1 1.469, H5 1.476, H11 1.479, C18 1.895
C6: H9 1.087, Cl10 1.779, C13 1.519, H17 1.085
N8: C12 1.356, C13 1.439, C18 1.460
Cl10: C6 1.779
C12: H2 1.099, N8 1.356, O14 1.215
C13: H4 1.094, C6 1.519, N8 1.439, H16 1.090
O14: C12 1.215
C18: Si3 1.895, H7 1.091, N8 1.460, H15 1.090

Double bond: C12=O14

SMILES: O=CN(C[SiH3])CCCl

Atoms in the order of the SMILES: O14, C12, N8, C18, Si3, C13, C6, Cl10